**Acidities (computed, isolated molecules, 298.15 K, ±1.9 kJ/mol)**

C#CC(C)CC=O

ion formed,atom,deprotonation enthalpy (kJ/mol)
C#CC(C)[CH-]C=O,C,1500.7
[C-]#CC(C)CC=O,C,1559.6

N#CCCCCCS

ion formed,atom,deprotonation enthalpy (kJ/mol)
N#CCCCCC[S-],S,1443.4
N#C[CH-]CCCCS,C,1548.5

O=C(O)c1ncns1

ion formed,atom,deprotonation enthalpy (kJ/mol)
O=C([O-])c1ncns1,O,1371.2

COC(=O)C1CC1(C)N

ion formed,atom,deprotonation enthalpy (kJ/mol)
COC(=O)[C-]1CC1(C)N,C,1593.5

CCCOC(=O)C(O)O

ion formed,atom,deprotonation enthalpy (kJ/mol)
CCCOC(=O)C([O-])O,O,1491.0
CCCOC(=O)[C-](O)O,C,1573.5

Brc1ncn[nH]1

ion formed,atom,deprotonation enthalpy (kJ/mol)
Brc1ncn[n-]1,N,1394.4

C=C(C)CC(N)=O

ion formed,atom,deprotonation enthalpy (kJ/mol)
C=C(C)CC([NH-])=O,N,1503.5
C=C(C)[CH-]C(N)=O,C,1516.2

CC(C)CC(=N)N

ion formed,atom,deprotonation enthalpy (kJ/mol)
CC(C)CC(=N)[NH-],N,1521.3

COC(=O)C(O)C(=O)O

ion formed,atom,deprotonation enthalpy (kJ/mol)
COC(=O)C(O)C(=O)[O-],O,1372.9
COC(=O)[C-](O)C(=O)O,C,1404.4